**Geometry (calculated, isolated molecules, Å, at the energy minimum)**

22
C5H9NO6S
O 0.319 -1.829 -1.223
H 2.358 0.434 2.295
H -0.065 1.399 -2.548
C 0.431 0.788 1.772
H 0.471 -0.911 3.226
H -2.344 -0.096 -2.697
O 0.056 -1.199 -3.622
H 1.569 1.393 3.372
O -0.395 -1.188 2.857
O 2.156 0.406 0.148
C 0.420 0.684 -1.892
S -0.208 -0.963 -2.234
H 1.493 0.640 -2.065
C 1.017 0.704 0.374
H -0.075 1.749 1.865
N 1.474 0.595 2.764
O 0.101 1.027 -0.554
C -1.941 -0.800 -1.975
H -2.110 -0.488 -0.947
O -1.696 -0.268 1.298
C -0.679 -0.283 1.933
H -2.352 -1.793 -2.145
SMILES: CS(=O)(=O)COC(=O)[C@H](N)C(=O)O

22
C5H8F3NO4S
C -1.608 -1.119 0.869
C 1.906 1.335 0.047
S -0.859 -2.588 0.160
H 0.179 -2.953 -1.857
N 0.215 3.151 0.219
H -2.373 -0.752 0.190
H 0.720 1.796 1.729
O -0.644 -0.120 1.165
H 0.617 -1.353 -1.208
C -0.517 0.864 0.256
O -1.167 0.966 -0.746
O -1.962 -3.466 -0.088
F 2.902 2.152 0.397
H -2.035 -1.458 1.809
H -0.051 3.139 -0.757
F 2.214 0.108 0.468
H -0.988 -1.601 -1.979
H 0.978 3.801 0.346
C 0.588 1.829 0.649
F 1.859 1.304 -1.287
O 0.225 -2.988 1.001
C -0.198 -2.049 -1.384
SMILES: CS(=O)(=O)COC(=O)[C@H](N)C(F)(F)F

20
C4H9NO4S2
H 1.430 -0.706 1.561
S -1.208 0.836 -2.166
C 0.524 1.300 -1.773
O 0.794 1.348 0.627
O 1.042 -0.602 -0.485
H 1.557 3.034 -1.928
H -0.961 -0.075 2.515
H -1.094 -0.466 -1.861
H -2.438 -0.962 2.033
H 1.675 -2.201 0.594
H 0.218 3.137 -0.998
C 1.065 -1.313 0.736
O -1.158 -2.433 -0.065
C -1.487 -0.555 1.695
O -0.347 -2.828 2.260
N 0.597 2.731 -1.844
C 0.813 0.728 -0.401
S -0.565 -1.953 1.147
H 1.185 0.849 -2.509
H -1.640 0.129 0.864
SMILES: CS(=O)(=O)COC(=O)[C@H](N)S

29
C8H17NO2S
N 1.197 -2.445 2.744
H 0.215 3.844 -0.439
S 2.146 -2.464 0.109
O -0.988 -1.698 1.239
C -1.979 2.474 -1.336
H 0.382 -3.035 2.634
H 1.183 1.097 -1.562
H -2.663 2.750 -0.532
O 0.174 0.112 0.574
H -1.500 -0.091 -0.620
H 0.926 2.554 0.534
C 0.050 -1.091 1.131
H -0.010 -3.410 -0.456
C 0.257 1.535 -1.932
H 0.876 -4.429 0.703
C 1.385 -1.644 1.570
H 1.374 -4.386 -0.993
H -1.777 3.367 -1.927
H -2.482 1.751 -1.980
C 0.967 -3.795 -0.176
H 2.067 -0.819 1.766
C -1.033 0.663 0.014
C -0.675 1.906 -0.781
H -1.718 0.897 0.831
H -0.661 3.208 0.955
H -0.218 0.813 -2.598
C -0.007 2.938 0.124
H 2.007 -3.023 2.921
H 0.505 2.422 -2.516
SMILES: CS[C@H](N)C(=O)OCC(C)(C)C